**Calculated reaction enthalpies from bond strengths (gas phase, 298.15 K, bond dissociation enthalpies in kJ/mol, ±2 kJ/mol)**

COC(=O)C(N)C(=O)NCC(=O)O + ClCl -> COC(=O)C(N)C(=O)NCCl + O=C(O)Cl; broken C-C in COC(=O)C(N)C(=O)NCC(=O)O 356.5, Cl-Cl in ClCl 242.0; formed C-Cl in COC(=O)C(N)C(=O)NCCl 324.8, C-Cl in O=C(O)Cl 352.0; ΔH 598.5 - 676.8 = -78.3 kJ/mol

COC(=O)C(N)C(=O)NCC(C)(C)C + N -> CN + CC(C)(C)CNC(=O)C(N)C(=O)O; broken C-O in COC(=O)C(N)C(=O)NCC(C)(C)C 369.4, N-H in N 448.6; formed C-N in CN 352.4, O-H in CC(C)(C)CNC(=O)C(N)C(=O)O 479.8; ΔH 818.0 - 832.2 = -14.2 kJ/mol

COC(=O)C(N)C(=O)NCC(C)C + Br -> CC(C)CBr + COC(=O)C(N)C(N)=O; broken C-N in COC(=O)C(N)C(=O)NCC(C)C 419.7, Br-H in Br 364.7; formed C-Br in CC(C)CBr 300.2, N-H in COC(=O)C(N)C(N)=O 481.5; ΔH 784.4 - 781.7 = 2.7 kJ/mol

COC(=O)C(N)C(=O)NCC1CC1 + Br -> NBr + COC(=O)CC(=O)NCC1CC1; broken N-C in COC(=O)C(N)C(=O)NCC1CC1 329.4, Br-H in Br 364.7; formed N-Br in NBr 217.8, C-H in COC(=O)CC(=O)NCC1CC1 387.8; ΔH 694.1 - 605.6 = 88.5 kJ/mol

COC(=O)C(N)C(=O)NCCl + Cl -> ClCCl + COC(=O)C(N)C(N)=O; broken C-N in COC(=O)C(N)C(=O)NCCl 409.5, Cl-H in Cl 431.1; formed C-Cl in ClCCl 329.8, N-H in COC(=O)C(N)C(N)=O 481.5; ΔH 840.6 - 811.3 = 29.3 kJ/mol

COC(=O)C(N)C(=O)NCN(C)C + O -> CN(C)CO + COC(=O)C(N)C(N)=O; broken C-N in COC(=O)C(N)C(=O)NCN(C)C 393.7, O-H in O 496.4; formed C-O in CN(C)CO 377.3, N-H in COC(=O)C(N)C(N)=O 481.5; ΔH 890.1 - 858.8 = 31.3 kJ/mol